## Calculated effects of one substituent (isolated molecules, 298.15 K, machine-learned potential, ±0.5 kcal/mol)

### Bond dissociation enthalpy

substituent: molecule | product | bond dissociation enthalpy (kcal/mol)
- H: CCc1cccc(Br)c1 | C[CH]c1cccc(Br)c1 + [H] | 87.7
- nitro: O=[N+]([O-])CCc1cccc(Br)c1 | O=[N+]([O-])C[CH]c1cccc(Br)c1 + [H] | 89.6
- methyl: CCCc1cccc(Br)c1 | CC[CH]c1cccc(Br)c1 + [H] | 88.1
- methylthio: CSCCc1cccc(Br)c1 | CSC[CH]c1cccc(Br)c1 + [H] | 87.3
- benzyl: Brc1cccc(CCCc2ccccc2)c1 | Brc1cccc([CH]CCc2ccccc2)c1 + [H] | 87.3
- carboxy: O=C(O)CCc1cccc(Br)c1 | O=C(O)C[CH]c1cccc(Br)c1 + [H] | 88.6
- tert-butyl: CC(C)(C)CCc1cccc(Br)c1 | CC(C)(C)C[CH]c1cccc(Br)c1 + [H] | 87.1
- chloro: ClCCc1cccc(Br)c1 | ClC[CH]c1cccc(Br)c1 + [H] | 88.5
- amino: NCCc1cccc(Br)c1 | NC[CH]c1cccc(Br)c1 + [H] | 90.0
- vinyl: C=CCCc1cccc(Br)c1 | C=CC[CH]c1cccc(Br)c1 + [H] | 88.2
- isopropyl: CC(C)CCc1cccc(Br)c1 | CC(C)C[CH]c1cccc(Br)c1 + [H] | 88.1
- acetoxy: CC(=O)OCCc1cccc(Br)c1 | CC(=O)OC[CH]c1cccc(Br)c1 + [H] | 90.0

- bromo: NCC(Br)CF | NC[CH]Br + [CH2]F | 91.2
- hydroxy: NCC(O)CF | NC[CH]O + [CH2]F | 87.3
- 4-(trifluoromethyl)phenyl: NCC(CF)c1ccc(C(F)(F)F)cc1 | NC[CH]c1ccc(C(F)(F)F)cc1 + [CH2]F | 80.0
- H: NCCCF | [CH2]CN + [CH2]F | 92.5
- amino: NCC(N)CF | N[CH]CN + [CH2]F | 84.5
- methyl: CC(CN)CF | C[CH]CN + [CH2]F | 91.2
- 4-aminophenyl: NCC(CF)c1ccc(N)cc1 | NC[CH]c1ccc(N)cc1 + [CH2]F | 79.7

### Deprotonation enthalpy

substituent: molecule | product | deprotonation enthalpy (kcal/mol)
- methyl: CCNC(=O)C(N)C1CC1 | CCNC(=O)C([NH-])C1CC1 | 376.1
- methylthio: CSCNC(=O)C(N)C1CC1 | CSCNC(=O)C([NH-])C1CC1 | 374.2
- benzyl: NC(C(=O)NCCc1ccccc1)C1CC1 | [NH-]C(C(=O)NCCc1ccccc1)C1CC1 | 374.5
- ethyl: CCCNC(=O)C(N)C1CC1 | CCCNC(=O)C([NH-])C1CC1 | 379.1
- acetyl: CC(=O)CNC(=O)C(N)C1CC1 | CC(=O)CNC(=O)C([NH-])C1CC1 | 369.2
- methoxycarbonyl: COC(=O)CNC(=O)C(N)C1CC1 | COC(=O)CNC(=O)C([NH-])C1CC1 | 377.1
- dimethylamino: CN(C)CNC(=O)C(N)C1CC1 | CN(C)CNC(=O)C([NH-])C1CC1 | 371.2
- cyclopropyl: NC(C(=O)NCC1CC1)C1CC1 | [NH-]C(C(=O)NCC1CC1)C1CC1 | 374.6
- vinyl: C=CCNC(=O)C(N)C1CC1 | C=CCNC(=O)C([NH-])C1CC1 | 374.8
- fluoro: NC(C(=O)NCF)C1CC1 | [NH-]C(C(=O)NCF)C1CC1 | 371.1
- methoxy: COCNC(=O)C(N)C1CC1 | COCNC(=O)C([NH-])C1CC1 | 376.7
- tert-butyl: CC(C)(C)CNC(=O)C(N)C1CC1 | CC(C)(C)CNC(=O)C([NH-])C1CC1 | 374.0